Computed proton affinities (gas phase, 298.15 K, ±0.02 eV):

NCc1coc(CO)n1

ion formed          atom  proton affinity (eV)
NCc1coc(CO)[nH+]1   N     9.724
[NH3+]Cc1coc(CO)n1  N     9.565

[SiH3]CCC(Cl)c1ccncc1

ion formed                 atom  proton affinity (eV)
[SiH3]CCC(Cl)c1cc[nH+]cc1  N     9.694

COCNCOC

ion formed    atom  proton affinity (eV)
COC[NH2+]COC  N     9.501
COCNC[OH+]C   O     9.257

N#COCC(OC(F)(F)F)C1CCCNCC1

ion formed                       atom  proton affinity (eV)
N#COCC(OC(F)(F)F)C1CCC[NH2+]CC1  N     9.704
[NH+]#COCC(OC(F)(F)F)C1CCCNCC1   N     8.591
N#C[OH+]CC(OC(F)(F)F)C1CCCNCC1   O     6.893

CC(=O)Nc1cccc(C(=O)CC(N)=O)c1

ion formed                         atom  proton affinity (eV)
CC(=O)Nc1cccc(C(=O)CC(N)=[OH+])c1  O     9.678
CC(=O)Nc1cccc(C(=[OH+])CC(N)=O)c1  O     9.564
CC(=[OH+])Nc1cccc(C(=O)CC(N)=O)c1  O     9.370

NC(=O)c1ccc(Cl)nn1

ion formed              atom  proton affinity (eV)
NC(=O)c1ccc(Cl)n[nH+]1  N     9.107
NC(=O)c1ccc(Cl)[nH+]n1  N     9.080
NC(=[OH+])c1ccc(Cl)nn1  O     8.850

C1CC2CCOCC2C1

ion formed         atom  proton affinity (eV)
C1CC2CC[OH+]CC2C1  O     8.640